**Computed conformers (isolated molecules, atoms numbered as in the SMILES, hydrogens last, machine-learned potential, ±0.4 kJ/mol)**

**CS(=O)(=O)[C@H]1CN[C@](Cl)(CC(=O)Oc2nccnc2F)S1**

| conformer | shape | relative energy (kJ/mol) |
| --- | --- | --- |
| 1 | C1-S2-C5-C6 -67°; N7-C8-C10-C11 -60°; C8-C10-C11-O12 43°; C10-C11-O13-C14 -178°; C11-O13-C14-N15 110°; hydrogen bond N7-H···O12 2.05 Å | 0.0 |
| 2 | C1-S2-C5-C6 -174°; N7-C8-C10-C11 -61°; C8-C10-C11-O12 49°; C10-C11-O13-C14 -179°; C11-O13-C14-N15 111°; hydrogen bond N7-H···O12 2.06 Å | 3.9 |
| 3 | C1-S2-C5-C6 -172°; N7-C8-C10-C11 -61°; C8-C10-C11-O12 45°; C10-C11-O13-C14 -175°; C11-O13-C14-N15 -113°; hydrogen bond N7-H···O12 2.06 Å | 5.1 |
| 4 | C1-S2-C5-C6 -68°; N7-C8-C10-C11 60°; C8-C10-C11-O12 -49°; C10-C11-O13-C14 179°; C11-O13-C14-N15 -111°; hydrogen bond N7-H···O12 2.15 Å | 6.9 |
| 5 | C1-S2-C5-C6 -69°; N7-C8-C10-C11 61°; C8-C10-C11-O12 -48°; C10-C11-O13-C14 176°; C11-O13-C14-N15 112°; hydrogen bond N7-H···O12 2.14 Å | 7.1 |

**CS(=O)(=O)[C@H]1CN[C@@](Cl)(CC(=O)Oc2nccnc2F)S1**

| conformer | shape | relative energy (kJ/mol) |
| --- | --- | --- |
| 1 | C1-S2-C5-C6 -63°; N7-C8-C10-C11 -59°; C8-C10-C11-O12 22°; C10-C11-O13-C14 -174°; C11-O13-C14-N15 -114°; hydrogen bond N7-H···O12 2.19 Å | 0.0 |
| 2 | C1-S2-C5-C6 -171°; N7-C8-C10-C11 177°; C8-C10-C11-O12 -19°; C10-C11-O13-C14 179°; C11-O13-C14-N15 -112°; hydrogen bond N7-H···O3 2.22 Å | 1.0 |
| 3 | C1-S2-C5-C6 -65°; N7-C8-C10-C11 61°; C8-C10-C11-O12 -59°; C10-C11-O13-C14 -177°; C11-O13-C14-N15 83°; hydrogen bond N7-H···O12 2.10 Å | 5.4 |
| 4 | C1-S2-C5-C6 -175°; N7-C8-C10-C11 -55°; C8-C10-C11-O12 75°; C10-C11-O13-C14 178°; C11-O13-C14-N15 114° | 8.3 |
| 5 | C1-S2-C5-C6 -173°; N7-C8-C10-C11 -60°; C8-C10-C11-O12 -99°; C10-C11-O13-C14 179°; C11-O13-C14-N15 111° | 9.5 |

**CC(C)c1ccc2nc(Br)[nH]c2c1**

| conformer | shape | relative energy (kJ/mol) |
| --- | --- | --- |
| 1 | C1-C2-C4-C5 -62° | 0.0 |
| 2 | C1-C2-C4-C5 118° | 0.7 |